# Bonds broken and formed, calculated (isolated molecules, 298.15 K, bond dissociation enthalpies in kcal/mol, machine-learned potential, ±0.6 kcal/mol)

C=CCC(=O)N(C)CCO + hydrogen peroxide (OO) -> CN(CCO)C(=O)CO + vinyl alcohol (C=CO): ΔH -55.7 kcal/mol
  broken: C-C in C=CCC(=O)N(C)CCO 96.6, O-O in hydrogen peroxide (OO) 50.1
  formed: C-O in CN(CCO)C(=O)CO 92.7, C-O in vinyl alcohol (C=CO) 109.7

C=CCC(=O)N(C)CN(C)C + chloromethane (CCl) -> propene (C=CC) + CN(C)CN(C)C(=O)CCl: ΔH 0.6 kcal/mol
  broken: C-C in C=CCC(=O)N(C)CN(C)C 96.5, C-Cl in chloromethane (CCl) 83.6
  formed: C-C in propene (C=CC) 101.1, C-Cl in CN(C)CN(C)C(=O)CCl 78.4

C=CCC(=O)N(C)CS + methane (C) -> C=CCC(=O)N(C)C + methanethiol (CS): ΔH 7.0 kcal/mol
  broken: N-C in C=CCC(=O)N(C)CS 85.9, C-H in methane (C) 104.7
  formed: N-C in C=CCC(=O)N(C)C 88.8, C-H in methanethiol (CS) 94.8

C=CCC(=O)N(C)C[N+](=O)[O-] + chlorine (ClCl) -> vinyl chloride (C=CCl) + CN(C[N+](=O)[O-])C(=O)CCl: ΔH -17.5 kcal/mol
  broken: C-C in C=CCC(=O)N(C)C[N+](=O)[O-] 96.7, Cl-Cl in chlorine (ClCl) 57.8
  formed: C-Cl in vinyl chloride (C=CCl) 94.6, C-Cl in CN(C[N+](=O)[O-])C(=O)CCl 77.4

C=CCC(=O)N(C)Cc1ccc(N)cc1 + hydrogen chloride (Cl) -> C=CCC(=O)Cl + CNCc1ccc(N)cc1: ΔH 16.4 kcal/mol
  broken: C-N in C=CCC(=O)N(C)Cc1ccc(N)cc1 92.8, Cl-H in hydrogen chloride (Cl) 103.0
  formed: C-Cl in C=CCC(=O)Cl 84.2, N-H in CNCc1ccc(N)cc1 95.2

C=CCCC(=O)N(C)C[Si](C)(C)C + hydrogen bromide (Br) -> C=CBr + CCC(=O)N(C)C[Si](C)(C)C: ΔH 6.5 kcal/mol
  broken: C-C in C=CCCC(=O)N(C)C[Si](C)(C)C 100.7, Br-H in hydrogen bromide (Br) 87.2
  formed: C-Br in C=CBr 79.8, C-H in CCC(=O)N(C)C[Si](C)(C)C 101.6

C=CCCC(=O)N(C)Cc1ccc(F)cc1 + chlorine (ClCl) -> C=CCCC(=O)N(CCl)Cc1ccc(F)cc1 + hydrogen chloride (Cl): ΔH -30.9 kcal/mol
  broken: C-H in C=CCCC(=O)N(C)Cc1ccc(F)cc1 92.4, Cl-Cl in chlorine (ClCl) 57.8
  formed: C-Cl in C=CCCC(=O)N(CCl)Cc1ccc(F)cc1 78.1, H-Cl in hydrogen chloride (Cl) 103.0